## Vibrations of C#CC[C@H](O)CS, C5H8OS, calculated (gas phase, harmonic)

Vibrational wavenumbers, cm⁻¹: 87, 88, 158, 213, 244, 310, 338, 420, 451, 478, 544, 646, 659, 730, 801, 872, 932, 966, 1063, 1081, 1123, 1199, 1251, 1275, 1294, 1334, 1397, 1432, 1467, 1484, 2178, 2699, 2999, 3056, 3068, 3104, 3136, 3464, 3766
Zero-point energy: 310 kJ/mol
Entropy at 298.15 K (vibrations below 60 cm^-1 counted as 60): 377.7 J/(mol K)
Rotational constants (GHz): 3.716, 1.177, 0.936